## Reaction thermochemistry, calculated (isolated molecules, 298.15 K, ±0.9 kcal/mol)

reaction: type | ΔH (kcal/mol)
O=[N+]([O-])c1cc(-c2ccccc2)no1 + O[N+](=O)[O-] ⇌ O=[N+]([O-])c1ccc(-c2cc([N+](=O)[O-])on2)cc1 + O: nitration of the aromatic ring with nitric acid | -28.8
O=[N+]([O-])c1cc(-c2ccccc2)no1 + ClCl ⇌ O=[N+]([O-])c1onc(-c2ccccc2)c1Cl + Cl: chlorination of the aromatic ring | -21.3